Bond dissociation enthalpies, calculated (isolated molecules, 298.15 K, from a machine-learned potential, ±0.5 kcal/mol)

**C=C(C)CC(=O)Cl**

bond: radicals formed | bond dissociation enthalpy (kcal/mol)
- C-H: [CH]=C(C)CC(=O)Cl + hydrogen atom ([H]) | 112.3
- C-C: C=[C]CC(=O)Cl + methyl radical ([CH3]) | 101.5
- C-C: C=[C]C + [CH2]C(=O)Cl | 94.0
- C-H: [CH2]C(=C)CC(=O)Cl + hydrogen atom ([H]) | 89.3
- C-Cl: C=C(C)C[C]=O + chlorine atom ([Cl]) | 84.1
- C-H: C=C(C)[CH]C(=O)Cl + hydrogen atom ([H]) | 82.7
- C-C: [CH2]C(=C)C + O=[C]Cl | 73.5

**O=[N+]([O-])c1cc(F)ccn1**

- C-F: O=[N+]([O-])c1c[c]ccn1 + fluorine atom ([F]) | 126.1
- C-H: O=[N+]([O-])c1[c]c(F)ccn1 + hydrogen atom ([H]) | 117.8
- C-H: O=[N+]([O-])c1cc(F)[c]cn1 + hydrogen atom ([H]) | 116.9
- C-H: O=[N+]([O-])c1cc(F)c[c]n1 + hydrogen atom ([H]) | 109.4
- C-N: O=[N+][O-] + Fc1c[c]ncc1 | 65.4

**Cc1cccc(C2CO2)c1**

- C-H: Cc1cc[c]c(C2CO2)c1 + hydrogen atom ([H]) | 113.2
- C-H: Cc1[c]c(C2CO2)ccc1 + hydrogen atom ([H]) | 112.8
- C-H: Cc1[c]ccc(C2CO2)c1 + hydrogen atom ([H]) | 112.8
- C-H: Cc1c[c]cc(C2CO2)c1 + hydrogen atom ([H]) | 112.6
- C-C: Cc1c[c]ccc1 + [CH]1CO1 | 109.6
- C-H: Cc1cccc(C2[CH]O2)c1 + hydrogen atom ([H]) | 103.9
- C-C: methyl radical ([CH3]) + [c]1cccc(C2CO2)c1 | 103.2
- C-H: Cc1cccc([C]2CO2)c1 + hydrogen atom ([H]) | 97.2
- C-H: [CH2]c1cccc(C2CO2)c1 + hydrogen atom ([H]) | 89.6